## Conformers of C[C@H](c1ncc[nH]1)[C@H](CBr)C(=O)N[C@H]1CCCN1, computed (isolated molecules, atoms numbered as in the SMILES, hydrogens last, ±0.004 eV)

conformer: shape | ΔE (eV)
1: C1-C2-C3-N4 -53°; C1-C2-C8-C9 170°; C2-C8-C9-Br10 62°; C2-C8-C11-O12 -133°; C8-C11-N13-C14 -179°; hydrogen bond N13-H···N4 1.90 Å; hydrogen bond N18-H···O12 2.26 Å | 0.000
2: C1-C2-C3-N4 105°; C1-C2-C8-C9 171°; C2-C8-C9-Br10 168°; C2-C8-C11-O12 59°; C8-C11-N13-C14 -179°; hydrogen bond N7-H···O12 1.90 Å | 0.056
3: C1-C2-C3-N4 104°; C1-C2-C8-C9 173°; C2-C8-C9-Br10 73°; C2-C8-C11-O12 47°; C8-C11-N13-C14 -8°; hydrogen bond N7-H···O12 1.89 Å | 0.111
4: C1-C2-C3-N4 -28°; C1-C2-C8-C9 -47°; C2-C8-C9-Br10 -63°; C2-C8-C11-O12 21°; C8-C11-N13-C14 -175°; hydrogen bond N7-H···O12 2.15 Å | 0.131
5: C1-C2-C3-N4 137°; C1-C2-C8-C9 -45°; C2-C8-C9-Br10 -60°; C2-C8-C11-O12 176°; C8-C11-N13-C14 178°; hydrogen bond N13-H···N4 1.97 Å; hydrogen bond N18-H···O12 2.25 Å | 0.151